## Computed electron affinities of radicals (isolated molecules, 298.15 K, from a machine-learned potential, ±2 kJ/mol)

radical                      anion                         electron affinity (kJ/mol)
COC(=O)[CH]Cc1cccc(C2CC2)c1  COC(=O)[CH-]Cc1cccc(C2CC2)c1  181
[N-]=[N+]=NCc1ccc([NH])cc1   [N-]=[N+]=NCc1ccc([NH-])cc1   191
[CH2]S(=O)(=O)C=CC=O         [CH2-]S(=O)(=O)C=CC=O         282